Isomers, calculated (isolated molecules, 298.15 K)

C12H16N4S (±0.012 eV)

{"isomer": "C(#C[C@]12CCNC[C@@H]1CCSC2)n1cnnc1", "enthalpy_above_the_lowest_of_these_ev": 0.000}
{"isomer": "C(#C[C@]12CCNC[C@H]1CCSC2)n1cnnc1", "enthalpy_above_the_lowest_of_these_ev": 0.084}

C10H21N3OS (±0.011 eV)

{"isomer": "CC(C)(C)[C@]12CSC[C@H]1N[C@H](NN)[C@@H]2O", "enthalpy_above_the_lowest_of_these_ev": 0.000}
{"isomer": "CC(C)(C)[C@]12CSC[C@H]1N[C@@H](NN)[C@H]2O", "enthalpy_above_the_lowest_of_these_ev": 0.008}
{"isomer": "CC(C)(C)[C@]12CSC[C@H]1N[C@@H](NN)[C@@H]2O", "enthalpy_above_the_lowest_of_these_ev": 0.017}
{"isomer": "CC(C)(C)[C@]12CSC[C@@H]1N[C@H](NN)[C@H]2O", "enthalpy_above_the_lowest_of_these_ev": 0.751}

C16H19N4O3P (±0.015 eV)

{"isomer": "C[P@](CN)c1nc2nc(C#C[C@@H]3CC[C@@H](C(=O)O)CO3)ccc2[nH]1", "enthalpy_above_the_lowest_of_these_ev": 0.000}
{"isomer": "C[P@](CN)c1nc2nc(C#C[C@H]3CC[C@H](C(=O)O)CO3)ccc2[nH]1", "enthalpy_above_the_lowest_of_these_ev": 0.017}
{"isomer": "C[P@](CN)c1nc2nc(C#C[C@H]3CC[C@@H](C(=O)O)CO3)ccc2[nH]1", "enthalpy_above_the_lowest_of_these_ev": 0.097}
{"isomer": "C[P@](CN)c1nc2nc(C#C[C@@H]3CC[C@H](C(=O)O)CO3)ccc2[nH]1", "enthalpy_above_the_lowest_of_these_ev": 0.101}

C15H13N3O2S2 (±0.04 eV)

{"isomer": "O=S(=O)(c1cccnc1)c1nc2c(c3nscc13)CCCC2", "enthalpy_above_the_lowest_of_these_ev": 0.000}
{"isomer": "O=S(=O)(Nc1cccc(Cc2cnns2)c1)c1ccccc1", "enthalpy_above_the_lowest_of_these_ev": 0.423}